## Bond dissociation enthalpies, computed (isolated molecules, 298.15 K, some bonds left out, machine-learned potential, ±2 kJ/mol)

### O=C(Br)CC1CO1

bond	radicals formed	bond dissociation enthalpy (kJ/mol)
C-H	O=C(Br)CC1[CH]O1 + [H]	436.3
C-H	O=C(Br)C[C]1CO1 + [H]	434.5
C-H	O=C(Br)[CH]C1CO1 + [H]	383.8
C-C	[CH2]C(=O)Br + [CH]1CO1	379.4
C-Br	O=[C]CC1CO1 + [Br]	290.1

### C#CN1CCN(C2CC2)CC1

bond	radicals formed	bond dissociation enthalpy (kJ/mol)
C-N	[C]#C + C1CN(C2CC2)CC[N]1	482.1
C-H	[C]#CN1CCN(C2CC2)CC1 + [H]	473.3
C-H	C#CN1CCN(C2[CH]C2)CC1 + [H]	458.4
C-H	C#CN1CCN([C]2CC2)CC1 + [H]	418.3
C-H	C#CN1[CH]CN(C2CC2)CC1 + [H]	395.7
C-H	C#CN1C[CH]N(C2CC2)CC1 + [H]	392.3
C-N	C#CN1CC[N]CC1 + [CH]1CC1	384.4

### O=Cc1nccnn1

bond	radicals formed	bond dissociation enthalpy (kJ/mol)
C-H	O=Cc1nc[c]nn1 + [H]	458.8
C-H	O=Cc1n[c]cnn1 + [H]	442.5
C-H	O=[C]c1nccnn1 + [H]	386.3
C-C	[CH]=O + [c]1nccnn1	384.3

### COCc1cn(Cn2cnc(CCC3COCO3)n2)c(C)n1

bond	radicals formed	bond dissociation enthalpy (kJ/mol)
C-H	COCc1[c]n(Cn2cnc(CCC3COCO3)n2)c(C)n1 + [H]	494.5
C-H	COCc1cn(Cn2[c]nc(CCC3COCO3)n2)c(C)n1 + [H]	488.1
C-C	COCc1cn(Cn2cn[c]n2)c(C)n1 + [CH2]CC1COCO1	469.2
C-C	COCc1cn(Cn2cnc(CCC3COCO3)n2)[c]n1 + [CH3]	458.0
C-C	[CH2]OC + Cc1n[c]cn1Cn1cnc(CCC2COCO2)n1	440.0
C-H	COCc1cn(Cn2cnc(C[CH]C3COCO3)n2)c(C)n1 + [H]	416.7
C-H	[CH2]OCc1cn(Cn2cnc(CCC3COCO3)n2)c(C)n1 + [H]	402.6
C-H	COCc1cn(Cn2cnc(CCC3[CH]OCO3)n2)c(C)n1 + [H]	394.5
C-H	COCc1cn([CH]n2cnc(CCC3COCO3)n2)c(C)n1 + [H]	393.5
C-H	COCc1cn(Cn2cnc(CCC3CO[CH]O3)n2)c(C)n1 + [H]	391.9
C-H	COCc1cn(Cn2cnc(CC[C]3COCO3)n2)c(C)n1 + [H]	384.4
C-H	COCc1cn(Cn2cnc([CH]CC3COCO3)n2)c(C)n1 + [H]	377.9
C-H	[CH2]c1nc(COC)cn1Cn1cnc(CCC2COCO2)n1 + [H]	372.1
C-C	[CH2]Cc1ncn(Cn2cc(COC)nc2C)n1 + [CH]1COCO1	367.2
C-H	CO[CH]c1cn(Cn2cnc(CCC3COCO3)n2)c(C)n1 + [H]	360.7
C-N	[CH2]n1cc(COC)nc1C + C1=NC(CCC2COCO2)=N[N]1	357.0
C-O	[CH3] + Cc1nc(C[O])cn1Cn1cnc(CCC2COCO2)n1	347.8
C-C	[CH2]c1ncn(Cn2cc(COC)nc2C)n1 + [CH2]C1COCO1	343.9
C-O	C[O] + [CH2]c1cn(Cn2cnc(CCC3COCO3)n2)c(C)n1	305.6
C-N	COCC1=C[N]C(C)=N1 + [CH2]n1cnc(CCC2COCO2)n1	295.2

### C#CCC=C(C)CC#N

bond	radicals formed	bond dissociation enthalpy (kJ/mol)
C-H	[C]#CCC=C(C)CC#N + [H]	558.2
C-H	C#CC[C]=C(C)CC#N + [H]	460.0
C-C	[C]#C + [CH2]C=C(C)CC#N	455.5
C-C	C#CCC=C([CH2])C + [C]#N	444.7
C-C	C#CCC=[C]CC#N + [CH3]	422.3
C-C	C#CCC=[C]C + [CH2]C#N	380.8
C-C	C#C[CH2] + [CH]=C(C)CC#N	373.1
C-H	C#CCC=C([CH2])CC#N + [H]	370.9
C-H	C#CCC=C(C)[CH]C#N + [H]	341.6
C-H	C#C[CH]C=C(C)CC#N + [H]	325.0

### CC(=O)CC1=CC(C(C)=O)C1

bond	radicals formed	bond dissociation enthalpy (kJ/mol)
C-H	CC(=O)CC1=[C]C(C(C)=O)C1 + [H]	467.3
C-C	[CH2]C(C)=O + CC(=O)C1C=[C]C1	414.1
C-H	[CH2]C(=O)CC1=CC(C(C)=O)C1 + [H]	403.0
C-H	[CH2]C(=O)C1C=C(CC(C)=O)C1 + [H]	400.2
C-H	CC(=O)CC1=CC(C(C)=O)[CH]1 + [H]	385.7
C-C	CC(=O)CC1=CC([C]=O)C1 + [CH3]	356.0
C-H	CC(=O)CC1=C[C](C(C)=O)C1 + [H]	355.8
C-C	[CH3] + CC(=O)C1C=C(C[C]=O)C1	355.7
C-H	CC(=O)[CH]C1=CC(C(C)=O)C1 + [H]	339.5
C-C	CC(=O)CC1=C[CH]C1 + C[C]=O	315.9
C-C	C[C]=O + [CH2]C1=CC(C(C)=O)C1	288.4